Heats of reaction, computed (isolated molecules, 298.15 K, ±0.5 to 1.2 kcal/mol)

reaction: type; reaction enthalpy (kcal/mol)
- CC(=O)On1ccc(=O)cc1 + O[N+](=O)[O-] (nitric acid) ⇌ CC(=O)On1ccc(=O)cc1[N+](=O)[O-] + O (water): nitration of the aromatic ring with nitric acid; -20.6
- CC1C=C1Oc1ccccc1 + BrBr (bromine) ⇌ CC1C(Br)C1(Br)Oc1ccccc1: addition of bromine to the C=C bond; -49.7
- CN(C)C1CCN(C2CC2)C1 + [H][H] (hydrogen) ⇌ CC(C)N1CCC(N(C)C)C1: opening of the three-membered ring with hydrogen; -37.0
- CN(C)c1ccc(N(C)C)o1 + ClCl (chlorine) ⇌ CN(C)c1ccc(N(C)CCl)o1 + Cl (hydrogen chloride): chlorination of a saturated carbon; -32.8
- NC(=O)c1cccc([N+](=O)[O-])c1[N+](=O)[O-] + O (water) ⇌ N (ammonia) + O=C(O)c1cccc([N+](=O)[O-])c1[N+](=O)[O-]: hydrolysis of the C(=O)-N bond; 3.0
- CC(=N)OCCl + ClCl (chlorine) ⇌ CC(=N)OC(Cl)Cl + Cl (hydrogen chloride): chlorination of a saturated carbon; -27.1
- CC(=O)NC(B(O)O)C(=O)O + C (methane) ⇌ CC(=O)NC(C)B(O)O + O=CO (formic acid): exchange of groups with methane; 9.4
- C(=CC1CCNC1)NCC1CCCCN1 + Br (hydrogen bromide) ⇌ BrC(CNCC1CCCCN1)C1CCNC1: addition of hydrogen bromide to the C=C bond; -14.1
- CCOC1CCCC(NCC[Si](C)(CC=O)c2coc(C)n2)C1 + ClCl (chlorine) ⇌ CCOC1CC(NCC[Si](C)(CC=O)c2coc(C)n2)CCC1Cl + Cl (hydrogen chloride): chlorination of a saturated carbon; -31.1
- Cc1cc(Cc2ccccc2)[nH]n1 + O[N+](=O)[O-] (nitric acid) ⇌ Cc1cc(Cc2ccccc2[N+](=O)[O-])[nH]n1 + O (water): nitration of the aromatic ring with nitric acid; -29.5
- CCC1CC(S(C)(=O)=O)CCC1=O + NO (hydroxylamine) ⇌ CCC1CC(S(C)(=O)=O)CCC1=NO + O (water): oxime formation; -10.7
- CC(C)(C)N1CC(c2ccccc2)CC1=O + ClCl (chlorine) ⇌ CC(C)(C)N1CC(c2ccccc2)C(Cl)C1=O + Cl (hydrogen chloride): chlorination of a saturated carbon; -27.8